## Computed proton affinities (gas phase, 298.15 K, ±1.8 kJ/mol)

### CC=Cc1ccc(OC)cc1

ion formed            atom  proton affinity (kJ/mol)
CC=Cc1ccc([OH+]C)cc1  O     795.3

### CCC=CB(O)O

ion formed       atom  proton affinity (kJ/mol)
CCC=CB(O)[OH2+]  O     774.9

### CCC=CC#N

ion formed    atom  proton affinity (kJ/mol)
CCC=CC#[NH+]  N     813.6

### CCC=CC=O

ion formed    atom  proton affinity (kJ/mol)
CCC=CC=[OH+]  O     838.9